**Computed bonds broken and formed (isolated molecules, 298.15 K, bond dissociation enthalpies in kJ/mol, ±2 kJ/mol)**

C#CCC(N)CC(=O)O + BrBr (bromine) → NC(CBr)CC(=O)O + C#CBr (bromoacetylene); broken C-C in C#CCC(N)CC(=O)O 528.4, Br-Br in BrBr (bromine) 192.5; formed C-Br in NC(CBr)CC(=O)O 301.4, C-Br in C#CBr (bromoacetylene) 398.6; ΔH 720.9 - 700.0 = 20.9 kJ/mol

C#CCC(N)CC(C)C + [H][H] (hydrogen) → C#CCCCC(C)C + N (ammonia); broken C-N in C#CCC(N)CC(C)C 367.0, H-H in [H][H] (hydrogen) 435.4; formed C-H in C#CCCCC(C)C 417.3, N-H in N (ammonia) 448.6; ΔH 802.4 - 865.9 = -63.5 kJ/mol